Calculated positions (Å) and forces (eV/Å, ±0.009), distorted molecules. Atoms in the order of the SMILES, hydrogens last

## FC(F)CB[SiH3]

Energy above the relaxed shape: 0.986 eV

13
positions, forces
F 0.237 -1.954 -0.277 -0.389 0.184 0.264
C -0.429 -1.363 0.757 -3.313 0.341 -1.124
F -0.519 -2.294 1.746 -0.141 0.291 -0.403
C 0.335 -0.160 1.223 -0.277 0.076 -0.097
B 0.576 0.974 0.174 0.008 0.026 -0.010
Si -0.167 1.053 -1.697 -0.047 -0.022 0.001
H -1.744 -1.084 0.311 4.120 -0.846 1.399
H -0.192 0.289 2.073 -0.006 -0.006 -0.009
H 1.293 -0.497 1.632 0.005 -0.057 -0.011
H 1.285 1.866 0.529 -0.002 -0.007 0.004
H -1.348 0.189 -1.908 0.018 0.014 -0.012
H -0.534 2.439 -2.056 0.012 0.003 0.001
H 0.908 0.607 -2.612 0.012 0.004 -0.004

## CC(=O)C[C@@H]1CC[C@@H](CCO)C1=O

Energy above the relaxed shape: 0.389 eV

29
positions, forces
C -0.623 3.881 0.993 -0.335 0.855 -0.017
C -0.209 2.523 0.543 0.840 0.892 4.839
O -0.302 2.126 -0.537 -0.580 -1.501 -5.178
C 0.330 1.623 1.646 1.292 -0.079 0.008
C 0.789 0.251 1.166 -0.423 0.612 -1.286
C 1.959 0.187 0.167 0.164 -0.405 0.831
C 1.703 -1.118 -0.580 1.264 0.373 -1.154
C 0.224 -1.167 -0.859 -0.204 0.439 1.522
C -0.306 -2.558 -1.148 -0.394 0.273 -0.395
C -1.750 -2.563 -1.671 0.190 -2.418 -0.024
O -2.750 -2.495 -0.687 0.061 -0.307 -0.319
C -0.335 -0.473 0.434 1.108 -0.267 -1.438
O -1.478 -0.479 0.781 -1.241 -0.010 0.583
H 0.170 4.387 1.543 -0.006 -0.167 0.124
H -0.901 4.518 0.156 -0.016 -0.168 -0.102
H -1.492 3.788 1.648 0.119 0.001 0.062
H 1.177 2.112 2.160 -0.357 0.042 -0.181
H -0.438 1.511 2.377 -0.682 -0.081 0.653
H 1.009 -0.377 2.000 0.269 -0.418 0.840
H 1.931 1.006 -0.519 -0.119 0.589 -0.370
H 2.931 0.205 0.676 -0.218 -0.050 -0.131
H 2.039 -1.945 0.016 -0.112 -0.586 0.490
H 2.306 -1.186 -1.507 -0.322 0.126 0.368
H -0.009 -0.457 -1.659 -0.092 -0.117 -0.077
H -0.248 -3.201 -0.261 0.050 0.122 -0.126
H 0.365 -2.976 -1.918 -0.350 -0.049 0.187
H -1.928 -3.547 -2.156 0.196 0.523 0.148
H -1.886 -1.837 -2.436 -0.050 0.969 -0.639
H -2.521 -1.741 -0.162 -0.051 0.805 0.779

## C=C[C@@H](S)N/C=C/C(C)=O

Energy above the relaxed shape: 1.124 eV

21
positions, forces
C -0.546 3.071 2.598 -0.002 0.015 0.009
C 0.214 2.427 1.718 -0.003 -0.024 0.008
C 0.052 1.000 1.279 -0.015 0.008 -0.087
S -1.249 0.153 2.260 -0.007 0.003 0.032
N -0.189 0.978 -0.141 -0.011 0.171 0.081
C -0.042 -0.158 -0.887 0.107 -0.187 0.122
C 0.543 -1.312 -0.499 -0.441 1.194 0.140
C 0.707 -2.459 -1.392 -7.112 13.548 -5.601
C 0.210 -2.370 -2.819 -0.383 0.501 -0.578
O 1.175 -3.358 -1.038 7.896 -15.207 5.971
H -1.377 2.595 3.100 0.011 0.007 -0.003
H -0.345 4.104 2.842 -0.007 -0.011 -0.001
H 1.035 2.940 1.229 -0.006 -0.002 -0.002
H 0.987 0.471 1.458 -0.002 -0.002 0.001
H -1.121 -1.010 1.612 0.005 0.001 -0.018
H -0.891 1.626 -0.458 0.001 -0.001 0.014
H -0.425 -0.062 -1.894 -0.003 -0.006 -0.006
H 0.936 -1.454 0.499 0.005 -0.010 0.002
H -0.863 -2.182 -2.846 -0.012 0.013 -0.059
H 0.421 -3.312 -3.314 0.012 -0.017 0.027
H 0.706 -1.561 -3.355 -0.033 0.005 -0.050